Computed geometry of Fc1cc(NCc2nccc3ccccc23)ccn1, C15H12FN3 (isolated molecules, Å, at the energy minimum)

Rotational constants (GHz): 0.928, 0.164, 0.140

31
C15H12FN3
H 0.9769 0.0333 4.6635
H 0.4141 -2.4175 4.8070
H 1.2034 2.0488 3.2446
C -0.5905 0.8552 -3.2785
C 0.3212 -0.0166 0.8994
H 0.5727 2.0202 -0.4041
C -0.9527 1.3872 -4.5077
N 0.3554 1.3306 -1.1072
H 0.6481 -0.7384 -1.0858
C -0.2303 -2.4537 0.9797
C 0.0878 3.0849 -2.7269
N -0.8444 2.6267 -4.8994
C -0.0482 1.7357 -2.3404
C -0.3162 3.4641 -3.9847
C 0.7841 -0.0139 3.6009
C 0.2351 -2.4326 3.7403
C -0.1447 -3.5894 3.1100
H -0.4139 -2.4750 -0.0850
C -0.3781 -3.6008 1.7179
F -1.4772 0.5382 -5.3999
N 0.6778 1.1031 1.4794
C 0.1598 -1.2461 1.6077
C 0.9097 1.0987 2.8212
C 0.0510 0.0314 -0.5858
H -0.2216 4.4958 -4.2951
H -0.6756 -4.5197 1.2334
C 0.3958 -1.2367 3.0015
H -1.0025 -0.2272 -0.7559
H -0.2677 -4.5001 3.6787
H 0.5026 3.8101 -2.0413
H -0.7320 -0.1964 -3.0876